Distorted molecules: calculated positions (bohr) and forces (hartree/bohr, ±0.00018); atoms in the order of the SMILES, hydrogens last

CCCOC(=O)OCO

Energy above the relaxed shape: 0.3894 hartree

atom	x (bohr)	y (bohr)	z (bohr)	Fx (hartree/bohr)	Fy (hartree/bohr)	Fz (hartree/bohr)
C1	0.225	-5.396	-1.392	0.1286	0.0868	-0.2107
C2	2.917	-3.737	-0.698	-0.0971	-0.0528	0.0695
C3	1.745	-1.280	0.981	0.1197	-0.0847	-0.0914
O4	0.692	0.114	-0.922	-0.1076	0.0539	0.0023
C5	-0.645	1.976	0.243	0.0998	0.1175	0.1231
O6	0.421	2.983	2.656	-0.0703	-0.0717	-0.1206
O7	-2.076	3.746	-0.927	0.0413	-0.1567	-0.0863
C8	-2.565	5.867	0.107	-0.0201	0.1003	0.0917
O9	-4.229	5.317	2.340	-0.3060	0.4328	-0.3873
H10	0.946	-7.106	-2.753	-0.0167	0.0410	0.0275
H11	-1.055	-4.016	-2.977	0.0351	-0.0431	0.0552
H12	-0.765	-6.260	-0.225	-0.0897	-0.0630	0.1235
H13	4.382	-5.194	0.090	-0.0265	0.0408	-0.0081
H14	3.376	-2.811	-2.312	0.0252	0.0146	-0.0514
H15	3.457	-0.467	1.240	0.0490	0.0368	0.0294
H16	1.132	-1.970	2.603	-0.0620	-0.0138	0.0659
H17	-3.336	7.185	-1.222	-0.0380	-0.0103	-0.0084
H18	-0.869	7.143	0.371	-0.0027	-0.0293	0.0281
H19	-3.506	4.445	3.078	0.3382	-0.3989	0.3480

CN(CC(N)=O)C(=O)Cc1ccncc1

Energy above the relaxed shape: 0.0228 hartree

atom	x (bohr)	y (bohr)	z (bohr)	Fx (hartree/bohr)	Fy (hartree/bohr)	Fz (hartree/bohr)
C1	1.464	-2.248	3.111	0.0146	-0.0155	0.0013
N2	-1.069	-1.394	2.673	-0.0300	0.0053	-0.0275
C3	-2.332	-0.208	4.776	-0.0166	-0.0005	0.0098
C4	-1.754	2.582	4.924	0.0512	0.0188	0.0420
N5	-3.015	4.006	3.306	-0.0400	0.0060	-0.0605
O6	-0.131	3.496	6.420	-0.0339	-0.0251	-0.0287
C7	-2.375	-1.392	0.367	0.0581	-0.0129	0.0388
O8	-4.359	-0.316	0.136	-0.0302	0.0137	-0.0076
C9	-1.058	-2.747	-1.748	-0.0255	0.0034	-0.0373
C10	0.697	-0.997	-3.294	-0.0080	-0.0346	0.0337
C11	3.131	-1.820	-3.820	-0.0021	0.0509	-0.0160
C12	4.711	-0.094	-5.047	0.0079	-0.0088	-0.0230
N13	3.914	2.193	-5.836	0.0319	-0.0155	0.0012
C14	1.606	2.873	-5.241	0.0027	0.0089	-0.0043
C15	-0.049	1.391	-3.945	-0.0320	0.0011	0.0061
H16	2.464	-0.793	4.191	-0.0011	-0.0048	0.0003
H17	1.453	-4.082	4.195	0.0032	0.0178	-0.0100
H18	2.507	-2.482	1.322	-0.0065	-0.0007	0.0097
H19	-1.693	-1.069	6.518	0.0016	-0.0018	0.0025
H20	-4.406	-0.459	4.609	0.0131	-0.0011	-0.0011
H21	-2.504	5.847	3.040	-0.0014	-0.0134	0.0062
H22	-4.105	3.115	1.825	0.0262	0.0186	0.0379
H23	-0.126	-4.477	-1.164	0.0028	0.0013	0.0010
H24	-2.707	-3.278	-2.993	0.0189	0.0012	0.0089
H25	3.794	-3.580	-3.308	0.0110	-0.0354	0.0103
H26	6.629	-0.699	-5.727	-0.0196	0.0098	0.0127
H27	1.085	4.701	-5.865	-0.0070	0.0165	-0.0045
H28	-1.972	2.048	-3.515	0.0110	-0.0032	-0.0017